## Conformers, calculated (gas phase, atoms numbered as in the SMILES, hydrogens last, from a machine-learned potential, ±0.1 kcal/mol)

### C[C@H]1CCCC[C@H]1C(C)(C)C

conformer: shape, relative energy (kcal/mol)
1: C6-C7-C8-C9 46°; C1 on C2 axial; C8 on C7 equatorial, 0.00
2: C6-C7-C8-C9 -35°; C1 on C2 equatorial; C8 on C7 axial, 4.89
3: C6-C7-C8-C9 50°, 5.65

### CO[C@H]1CCC[C@H]([Si](C)(C)C)C1

1: C1-O2-C3-C4 172°; C6-C7-Si8-C9 -66°; O2 on C3 axial; Si8 on C7 equatorial, 0.00
2: C1-O2-C3-C4 69°; C6-C7-Si8-C9 177°; O2 on C3 axial; Si8 on C7 equatorial, 0.19
3: C1-O2-C3-C4 163°; C6-C7-Si8-C9 55°; O2 on C3 equatorial; Si8 on C7 axial, 2.42
4: C1-O2-C3-C4 75°; C6-C7-Si8-C9 58°; O2 on C3 equatorial; Si8 on C7 axial, 2.47
5: C1-O2-C3-C4 -58°; C6-C7-Si8-C9 52°; O2 on C3 equatorial; Si8 on C7 axial, 4.59

### CO[C@H]1CCC[C@@H]([Si](C)(C)C)C1

1: C1-O2-C3-C4 163°; C6-C7-Si8-C9 -57°; O2 on C3 equatorial; Si8 on C7 equatorial, 0.00
2: C1-O2-C3-C4 75°; C6-C7-Si8-C9 -57°; O2 on C3 equatorial; Si8 on C7 equatorial, 0.03
3: C1-O2-C3-C4 -62°; C6-C7-Si8-C9 63°; O2 on C3 equatorial; Si8 on C7 equatorial, 2.08
4: C1-O2-C3-C4 81°; C6-C7-Si8-C9 -52°, 5.26
5: C1-O2-C3-C4 174°; C6-C7-Si8-C9 -52°, 5.30

### O=C(CBr)NCCl

1: O1-C2-C3-Br4 169°; O1-C2-N5-C6 -7°; C2-N5-C6-Cl7 -92°, 0.00
2: O1-C2-C3-Br4 -107°; O1-C2-N5-C6 -168°; C2-N5-C6-Cl7 76°, 2.65
3: O1-C2-C3-Br4 -106°; O1-C2-N5-C6 169°; C2-N5-C6-Cl7 -98°, 4.76
4: O1-C2-C3-Br4 1°; O1-C2-N5-C6 167°; C2-N5-C6-Cl7 -74°, 5.26

### CCOC(=O)Cc1ccc(Cl)cc1

1: C1-C2-O3-C4 -81°; C2-O3-C4-O5 -4°; O3-C4-C6-C7 -87°; C4-C6-C7-C8 103°, 0.00
2: C1-C2-O3-C4 -178°; C2-O3-C4-O5 -1°; O3-C4-C6-C7 -84°; C4-C6-C7-C8 -79°, 0.12
3: C1-C2-O3-C4 176°; C2-O3-C4-O5 -2°; O3-C4-C6-C7 -94°; C4-C6-C7-C8 -78°, 0.19
4: C1-C2-O3-C4 -84°; C2-O3-C4-O5 1°; O3-C4-C6-C7 83°; C4-C6-C7-C8 79°, 0.29

### COc1n[nH]c(C(=O)N2OC[C@H](C(=O)O/C=N/O)[C@H]2C)n1

1: C1-O2-C3-N4 0°; N5-C6-C7-O8 4°; C6-C7-N9-O10 174°; C11-C12-C13-O14 -111°; C12-C13-O15-C16 -179°, 0.00
2: C1-O2-C3-N4 180°; N5-C6-C7-O8 4°; C6-C7-N9-O10 175°; C11-C12-C13-O14 -110°; C12-C13-O15-C16 -177°, 1.15
3: C1-O2-C3-N4 179°; N5-C6-C7-O8 3°; C6-C7-N9-O10 174°; C11-C12-C13-O14 -110°; C12-C13-O15-C16 -177°, 1.17
4: C1-O2-C3-N4 -178°; N5-C6-C7-O8 172°; C6-C7-N9-O10 -27°; C11-C12-C13-O14 -6°; C12-C13-O15-C16 177°; hydrogen bond N5-H···O10 2.11 Å, 1.57